Conformers, calculated (isolated molecules, atoms numbered as in the SMILES, hydrogens last, ±0.1 kcal/mol)

CC#C/C(Cc1ccc([N+](=O)[O-])cc1)=N/O:

conformer: shape | relative energy (kcal/mol)
1: C3-C4-C5-C6 81°; C4-C5-C6-C7 80°; C8-C9-N10-O11 0°; C4-N15-O16-H26 -177° | 0.00
2: C3-C4-C5-C6 78°; C4-C5-C6-C7 82°; C8-C9-N10-O11 2°; C4-N15-O16-H26 -178° | 0.00
3: C3-C4-C5-C6 -78°; C4-C5-C6-C7 105°; C8-C9-N10-O11 3°; C4-N15-O16-H26 177° | 0.02
4: C3-C4-C5-C6 83°; C4-C5-C6-C7 -89°; C8-C9-N10-O11 1°; C4-N15-O16-H26 -178° | 0.03
5: C3-C4-C5-C6 86°; C4-C5-C6-C7 93°; C8-C9-N10-O11 -180°; C4-N15-O16-H26 -179° | 0.06

CC#C/C(Cc1cccs1)=N/O:

1: C3-C4-C5-C6 -87°; C4-C5-C6-C7 104°; C4-N11-O12-H21 -179° | 0.00
2: C3-C4-C5-C6 -88°; C4-C5-C6-C7 -92°; C4-N11-O12-H21 179° | 0.20
3: C3-C4-C5-C6 84°; C4-C5-C6-C7 81°; C4-N11-O12-H21 -178° | 0.21
4: C3-C4-C5-C6 -87°; C4-C5-C6-C7 -98°; C4-N11-O12-H21 179° | 0.22

CC#C/C(Cc1cccs1)=N\O:

1: C3-C4-C5-C6 -61°; C4-C5-C6-C7 114°; C4-N11-O12-H21 180° | 0.00
2: C3-C4-C5-C6 62°; C4-C5-C6-C7 -113°; C4-N11-O12-H21 -179° | 0.01
3: C3-C4-C5-C6 -60°; C4-C5-C6-C7 112°; C4-N11-O12-H21 180° | 0.03
4: C3-C4-C5-C6 -63°; C4-C5-C6-C7 -62°; C4-N11-O12-H21 -180° | 0.28
5: C3-C4-C5-C6 63°; C4-C5-C6-C7 64°; C4-N11-O12-H21 -180° | 0.29